## Computed electron affinities of radicals (gas phase, 298.15 K, from a machine-learned potential, ±0.5 kcal/mol)

{"radical": "COc1ccc([N]C(=O)O)cc1", "anion": "COc1ccc([N-]C(=O)O)cc1", "electron_affinity_kcal_per_mol": 62.5}
{"radical": "COc1ccc(NC([O])=O)cc1", "anion": "COc1ccc(NC(=O)[O-])cc1", "electron_affinity_kcal_per_mol": 85.7}
{"radical": "[CH2]S(=O)(=O)N(C(=O)O)[N+](=O)[O-]", "anion": "[CH2-]S(=O)(=O)N(C(=O)O)[N+](=O)[O-]", "electron_affinity_kcal_per_mol": 87.5}
{"radical": "[CH2]S(=O)(=O)N(C(=O)O)c1ccc(N)cc1", "anion": "[CH2-]S(=O)(=O)N(C(=O)O)c1ccc(N)cc1", "electron_affinity_kcal_per_mol": 70.8}
{"radical": "CS(=O)(=O)N(C([O])=O)c1ccc(N)cc1", "anion": "CS(=O)(=O)N(C(=O)[O-])c1ccc(N)cc1", "electron_affinity_kcal_per_mol": 96.3}
{"radical": "CS(=O)(=O)N(C(=O)O)c1ccc([NH])cc1", "anion": "CS(=O)(=O)N(C(=O)O)c1ccc([NH-])cc1", "electron_affinity_kcal_per_mol": 56.4}
{"radical": "[CH2]S(=O)(=O)N(CN)C(=O)O", "anion": "[CH2-]S(=O)(=O)N(CN)C(=O)O", "electron_affinity_kcal_per_mol": 73.8}
{"radical": "CS(=O)(=O)N(CN)C([O])=O", "anion": "CS(=O)(=O)N(CN)C(=O)[O-]", "electron_affinity_kcal_per_mol": 100.6}
{"radical": "[CH2]S(=O)(=O)N(F)C(=O)O", "anion": "[CH2-]S(=O)(=O)N(F)C(=O)O", "electron_affinity_kcal_per_mol": 82.4}
{"radical": "CS(=O)(=O)N(F)C([O])=O", "anion": "CS(=O)(=O)N(F)C(=O)[O-]", "electron_affinity_kcal_per_mol": 110.4}
{"radical": "[CH2]S(=O)(=O)NC(=O)O", "anion": "[CH2-]S(=O)(=O)NC(=O)O", "electron_affinity_kcal_per_mol": 71.3}
{"radical": "CS(=O)(=O)[N]C(=O)O", "anion": "CS(=O)(=O)[N-]C(=O)O", "electron_affinity_kcal_per_mol": 100.8}
{"radical": "CS(=O)(=O)NC([O])=O", "anion": "CS(=O)(=O)NC(=O)[O-]", "electron_affinity_kcal_per_mol": 101.4}
{"radical": "CS(=O)N(C([O])=O)c1ccc(C(F)(F)F)cc1", "anion": "CS(=O)N(C(=O)[O-])c1ccc(C(F)(F)F)cc1", "electron_affinity_kcal_per_mol": 101.2}
{"radical": "[CH2]S(=O)N(O)C(=O)O", "anion": "[CH2-]S(=O)N(O)C(=O)O", "electron_affinity_kcal_per_mol": 75.2}
{"radical": "[CH2]S(=O)NC(=O)O", "anion": "[CH2-]S(=O)NC(=O)O", "electron_affinity_kcal_per_mol": 66.0}
{"radical": "CS(=O)[N]C(=O)O", "anion": "CS(=O)[N-]C(=O)O", "electron_affinity_kcal_per_mol": 77.0}
{"radical": "CS(=O)NC([O])=O", "anion": "CS(=O)NC(=O)[O-]", "electron_affinity_kcal_per_mol": 94.6}
{"radical": "Cc1ccc(N(C=O)C([O])=O)cc1", "anion": "Cc1ccc(N(C=O)C(=O)[O-])cc1", "electron_affinity_kcal_per_mol": 98.0}